Computed acidities (isolated molecules, 298.15 K, machine-learned potential, ±2 kJ/mol)

**CCc1ncc(NC(C)=O)cn1**

ion formed	atom	deprotonation enthalpy (kJ/mol)
CCc1ncc([N-]C(C)=O)cn1	N	1421
[CH2-]C(=O)Nc1cnc(CC)nc1	C	1510

**CC#CS**

ion formed	atom	deprotonation enthalpy (kJ/mol)
CC#C[S-]	S	1406

**CS(=O)(=O)CN=CCCc1ccccc1**

ion formed	atom	deprotonation enthalpy (kJ/mol)
CS(=O)(=O)[CH-]N=CCCc1ccccc1	C	1494
[CH2-]S(=O)(=O)CN=CCCc1ccccc1	C	1522